**Vibrations, calculated (isolated molecules, harmonic)**

**C1CNCC[C@H](S[C@@H]2CN[C@H]3CSCN[C@H]23)C1, C12H23N3S2**

Harmonic vibrations (cm^-1): 23, 35, 47, 67, 95, 121, 134, 195, 221, 244, 252, 298, 308, 323, 340, 357, 369, 378, 391, 417, 470, 539, 550, 619, 635, 668, 680, 683, 694, 735, 764, 774, 805, 832, 852, 865, 882, 883, 907, 938, 953, 989, 1002, 1006, 1015, 1041, 1048, 1071, 1092, 1103, 1106, 1115, 1152, 1153, 1168, 1174, 1188, 1204, 1211, 1234, 1243, 1250, 1257, 1273, 1278, 1293, 1300, 1309, 1315, 1319, 1349, 1357, 1363, 1365, 1377, 1382, 1389, 1395, 1406, 1411, 1463, 1472, 1479, 1483, 1484, 1489, 1497, 1505, 1506, 1520, 1540, 2980, 2996, 3019, 3022, 3031, 3033, 3043, 3048, 3052, 3054, 3054, 3061, 3072, 3085, 3086, 3090, 3101, 3112, 3120, 3125, 3483, 3486, 3554
Zero-point energy: 223.3 kcal/mol
Entropy at 298.15 K (vibrations below 60 cm^-1 counted as 60): 542.1 J/(mol K)
Rotational constants (GHz): 0.844, 0.192, 0.177

**C[Si](C)(C)[C@H](NCc1cncs1)C(=O)N(/C=N/O)c1nnn[nH]1, C11H18N8O2SSi**

Harmonic vibrations (cm^-1): 15, 18, 29, 36, 36, 52, 78, 94, 105, 120, 130, 133, 155, 159, 169, 174, 183, 187, 202, 208, 229, 244, 285, 287, 303, 322, 334, 371, 386, 412, 435, 446, 460, 524, 591, 599, 621, 648, 649, 685, 700, 701, 706, 720, 737, 739, 759, 762, 767, 787, 805, 818, 851, 867, 875, 882, 886, 907, 955, 975, 999, 1018, 1023, 1048, 1066, 1082, 1110, 1129, 1139, 1150, 1177, 1190, 1248, 1249, 1269, 1281, 1285, 1286, 1292, 1295, 1333, 1362, 1381, 1399, 1438, 1439, 1456, 1463, 1466, 1468, 1472, 1479, 1483, 1507, 1515, 1566, 1607, 1701, 1748, 2990, 3025, 3026, 3030, 3083, 3101, 3105, 3116, 3118, 3121, 3129, 3137, 3215, 3224, 3234, 3523, 3599, 3844
Zero-point energy: 195.2 kcal/mol
Entropy at 298.15 K (vibrations below 60 cm^-1 counted as 60): 703.5 J/(mol K)
Rotational constants (GHz): 0.247, 0.219, 0.167